# Tautomeric equilibria, calculated (isolated molecules, 298.15 K, from a machine-learned potential, ±0.4 kcal/mol)

| tautomer A | tautomer B | ΔH (A to B) (kcal/mol) | ΔG (A to B) (kcal/mol) |
| --- | --- | --- | --- |
| COOCC(=O)CO | COOCC(O)C=O | 2.8 | 3.1 |
| COOCC(=O)CO | COOCC(O)=CO | 7.0 | 7.6 |
| COOCC(=O)CO | COOC=C(O)CO | 10.1 | 9.8 |